# Heats of reaction (calculated, isolated molecules, 298.15 K, ±2 to 5 kJ/mol)

reaction	heat of reaction (kJ/mol)
NC(=O)C1CC(=O)N(F)C1 + ClCl = NC(=O)C1CN(F)C(=O)C1Cl + Cl	-109.6
C1CNC2SC2C1 + ClCl = ClC12NCCCC1S2 + Cl	-117.6
CC(=O)OC1CCCC1C(C)C + ClCl = CC(=O)OC1CCCC1(Cl)C(C)C + Cl	-136.0
O=C(c1cnccn1)n1cccc1CCCC1CCNCN1 + NO = ON=C(c1cnccn1)n1cccc1CCCC1CCNCN1 + O	-21.8
NC(C[N+](=O)[O-])c1ccccc1 + O[N+](=O)[O-] = NC(C[N+](=O)[O-])c1ccccc1[N+](=O)[O-] + O	-113.2
CCOC(=O)NCC(N)=O + O = CCOC(=O)O + NCC(N)=O	32.2